A distorted molecule: computed positions (bohr) and forces (hartree/bohr, ±0.00018); atoms in the order of the SMILES, hydrogens last

COC(=O)[C@@H]1O[C@H]1CC(=O)O

Energy above the relaxed shape: 0.3528 hartree

atom x y z Fx Fy Fz
C1 2.487 -3.259 5.365 0.1974 -0.0035 0.0130
O2 1.313 -1.578 3.783 0.0662 0.0518 0.1288
C3 0.500 -2.337 1.671 -0.0595 0.0662 0.0778
O4 0.346 -4.432 1.346 0.0023 -0.1700 -0.0891
C5 -1.301 -0.408 1.224 -0.1010 0.1171 -0.1188
O6 -3.788 -1.044 0.121 0.0607 -0.0266 -0.0300
C7 -1.439 -0.187 -1.687 -0.0937 0.0321 0.0284
C8 -2.480 2.386 -3.185 0.2673 -0.3335 -0.2040
C9 0.354 3.426 -3.798 -0.1054 -0.0492 0.0301
O10 2.370 2.818 -3.256 0.0877 -0.0510 0.0337
O11 -0.135 5.377 -4.945 -0.0537 0.1130 -0.0726
H12 2.150 -5.040 6.228 -0.0456 -0.0116 -0.0090
H13 4.629 -4.081 3.995 -0.0604 0.0184 0.0358
H14 4.047 -2.393 7.130 -0.0607 -0.0037 -0.0551
H15 -2.087 1.480 2.141 0.0536 -0.0426 0.0014
H16 -0.538 -1.803 -2.658 -0.0123 0.0143 0.0001
H17 -3.107 3.443 -2.221 -0.1679 0.2526 0.2328
H18 -3.275 1.818 -4.982 -0.0094 0.0061 0.0057
H19 1.308 6.321 -5.295 0.0344 0.0201 -0.0092